One bond to hydrogen stretched or pressed: computed positions (Å) and forces (eV/Å, ±0.009); atoms in the order of the SMILES, hydrogens last

molecule	bond	relaxed length (Å)	length (Å)	force on H, away from its neighbour (eV/Å)	energy above the relaxed shape (eV)
COCNC(=O)[C@H](N)NC(C)=O	C1–H15	1.091	1.310	-3.839	0.516
CC(=O)OC[C@H](OC(C)=O)[C@@H]1CO1	C9–H20	1.087	1.195	-2.670	0.159
C=C(C)[C@H]1CC[C@H](C)C1	C8–H22	1.090	1.003	3.654	0.145

## COCNC(=O)[C@H](N)NC(C)=O

atom	x (Å)	y (Å)	z (Å)	Fx (eV/Å)	Fy (eV/Å)	Fz (eV/Å)
C1	-3.562	1.103	0.439	2.114	-0.427	-2.299
O2	-3.681	-0.136	1.115	0.062	0.319	-0.300
C3	-2.504	-0.506	1.774	0.147	-0.020	0.053
N4	-1.435	-0.858	0.873	-0.046	-0.002	0.050
C5	-0.413	-0.027	0.586	0.000	0.025	-0.002
O6	-0.238	1.067	1.100	0.010	-0.012	0.013
C7	0.533	-0.554	-0.496	-0.009	-0.011	-0.003
N8	0.627	-1.997	-0.458	0.006	-0.003	0.045
N9	1.780	0.159	-0.347	0.018	-0.005	-0.027
C10	2.696	0.110	-1.351	-0.012	0.008	0.054
C11	3.883	1.027	-1.212	-0.003	0.010	-0.009
O12	2.566	-0.650	-2.297	-0.001	-0.020	-0.036
H13	-4.540	1.328	0.024	0.141	-0.055	-0.154
H14	-3.261	1.895	1.128	0.184	-0.052	-0.148
H15	-2.686	1.037	-0.533	-2.587	0.257	2.825
H16	-2.133	0.305	2.405	-0.017	-0.012	-0.021
H17	-2.759	-1.371	2.378	-0.007	0.004	-0.008
H18	-1.435	-1.744	0.393	0.004	-0.018	-0.012
H19	0.091	-0.300	-1.463	-0.011	0.006	-0.009
H20	1.149	-2.294	-1.272	0.007	-0.002	-0.019
H21	1.159	-2.282	0.357	-0.011	0.000	-0.014
H22	1.765	0.930	0.302	0.006	0.016	0.011
H23	4.791	0.436	-1.297	0.006	-0.003	0.001
H24	3.889	1.571	-0.271	-0.001	0.001	0.003
H25	3.869	1.735	-2.039	0.000	-0.003	0.005

## CC(=O)OC[C@H](OC(C)=O)[C@@H]1CO1

atom	x (Å)	y (Å)	z (Å)	Fx (eV/Å)	Fy (eV/Å)	Fz (eV/Å)
C1	1.225	3.074	1.266	0.015	0.002	0.011
C2	1.222	2.205	0.050	0.020	-0.028	0.014
O3	0.942	2.554	-1.067	-0.015	0.010	-0.029
O4	1.560	0.932	0.362	-0.005	0.008	0.001
C5	1.424	-0.003	-0.708	-0.007	0.020	-0.018
C6	-0.030	-0.378	-0.918	0.018	-0.007	0.030
O7	-0.514	-1.024	0.267	-0.003	0.011	-0.025
C8	-1.167	-0.250	1.159	0.106	-0.040	0.028
C9	-1.585	-1.064	2.345	1.913	-1.060	0.960
O10	-1.385	0.924	1.007	-0.016	-0.022	0.017
C11	-0.147	-1.325	-2.078	-0.016	-0.041	-0.021
C12	-0.960	-2.536	-2.043	0.029	0.037	0.007
O13	0.466	-2.604	-1.921	-0.010	0.012	-0.002
H14	0.310	2.865	1.819	-0.011	-0.001	0.009
H15	2.073	2.842	1.903	-0.006	-0.001	-0.003
H16	1.237	4.116	0.966	0.001	0.007	-0.004
H17	1.987	-0.881	-0.408	0.009	-0.015	0.009
H18	1.834	0.414	-1.627	-0.007	-0.003	0.012
H19	-0.623	0.514	-1.109	-0.008	0.011	-0.007
H20	-0.632	-1.609	2.817	-2.127	1.219	-1.059
H21	-2.284	-1.835	2.027	0.064	-0.072	0.033
H22	-2.055	-0.419	3.079	0.068	-0.032	0.039
H23	0.041	-0.857	-3.039	0.000	-0.004	0.006
H24	-1.499	-2.777	-1.138	-0.003	-0.006	0.009
H25	-1.356	-2.930	-2.969	-0.007	-0.007	-0.017

## C=C(C)[C@H]1CC[C@H](C)C1

atom	x (Å)	y (Å)	z (Å)	Fx (eV/Å)	Fy (eV/Å)	Fz (eV/Å)
C1	2.134	-2.010	1.295	0.007	-0.003	0.003
C2	1.561	-0.952	0.715	-0.021	0.027	-0.009
C3	2.389	0.169	0.152	0.007	-0.018	-0.007
C4	0.062	-0.844	0.601	0.014	-0.005	-0.003
C5	-0.528	0.331	1.427	-0.015	-0.024	0.037
C6	-1.596	0.955	0.532	0.002	-0.033	0.003
C7	-1.001	0.825	-0.868	-0.026	0.030	0.069
C8	-1.977	1.088	-1.999	-1.520	0.433	3.044
C9	-0.440	-0.598	-0.846	-0.007	-0.011	0.001
H10	3.209	-2.089	1.386	0.002	-0.003	0.001
H11	1.538	-2.820	1.693	-0.003	-0.001	0.001
H12	2.210	0.289	-0.918	-0.005	0.002	0.007
H13	3.449	-0.023	0.300	-0.003	0.005	-0.001
H14	2.146	1.122	0.623	0.004	0.002	0.000
H15	-0.356	-1.781	0.969	-0.004	-0.002	0.001
H16	-0.912	-0.010	2.388	0.006	0.006	-0.016
H17	0.247	1.069	1.637	0.010	0.008	-0.002
H18	-1.837	1.983	0.803	-0.001	0.011	-0.001
H19	-2.521	0.371	0.578	0.016	0.016	-0.004
H20	-0.164	1.529	-0.944	-0.006	-0.003	-0.002
H21	-2.367	2.104	-1.959	-0.040	0.016	0.068
H22	-1.542	0.959	-2.894	1.595	-0.475	-3.253
H23	-2.823	0.400	-1.934	-0.022	0.022	0.060
H24	-1.252	-1.295	-1.070	0.006	0.001	0.004
H25	0.336	-0.763	-1.594	0.003	0.000	-0.002